**Heats of reaction (calculated, isolated molecules, 298.15 K, from a machine-learned potential, ±3 kJ/mol)**

reaction: type, heat of reaction (kJ/mol)
CC(=O)CC#CCc1ccccc1 + ClCl = CC(=O)CC#CCc1cccc(Cl)c1 + Cl: chlorination of the aromatic ring, -122.5
CC(=O)CC#CCc1ccccc1 + [H][H] = CC(=O)CC=CCc1ccccc1: hydrogenation of the C#C bond to C=C, -167.0
CC(=O)CC#CCc1ccccc1 + NO = CC(CC#CCc1ccccc1)=NO + O: oxime formation, -42.5
CC(=O)CC#CCc1ccccc1 + ClCl = CC(=O)C(Cl)C#CCc1ccccc1 + Cl: chlorination of a saturated carbon, -105.1
CC(=O)NCC#CCC#N + C = C#CCNC(C)=O + CCC#N: exchange of groups with methane, 6.5
CC(=O)NCC#CCC#N + O = CC(=O)O + N#CCC#CCN: hydrolysis of the C(=O)-N bond, 16.9
CC(=O)NCC#CCC#N + O = CC(=O)NCC#CCC(N)=O: addition of water to the C≡N bond, -103.4
CC(=O)NCC#CCC#N + ClCl = N#CCC#CCNC(=O)CCl + Cl: chlorination of a saturated carbon, -110.8
CC(=O)NCC#CCC(C)(C)C + C = C#CCC(C)(C)C + CCNC(C)=O: exchange of groups with methane, 17.2
CC(=O)NCC#CCC(C)(C)C + ClCl = CC(C)(C)CC#CCNC(=O)CCl + Cl: chlorination of a saturated carbon, -112.8
CC(=O)NCC#CCC(C)(C)C + O = CC(=O)O + CC(C)(C)CC#CCN: hydrolysis of the C(=O)-N bond, 19.8
CC(=O)NCC#CCC(C)(C)C + ClCl = CC(=O)NCC#CC(Cl)C(C)(C)C + Cl: chlorination of a saturated carbon, -112.8
CC(=O)NCC#CCC(C)C + ClCl = CC(C)CC#CCNC(=O)CCl + Cl: chlorination of a saturated carbon, -112.5
CC(=O)NCC#CCC(C)C + ClCl = CC(=O)NCC#CCC(C)(C)Cl + Cl: chlorination of a saturated carbon, -138.3
CC(=O)NCC#CCC(C)C + [H][H] = CC(=O)NCC=CCC(C)C: hydrogenation of the C#C bond to C=C, -167.3
CC(=O)NCC#CCC(C)C + O = CC(=O)O + CC(C)CC#CCN: hydrolysis of the C(=O)-N bond, 19.5
CC(=O)NCC#CCC(N)=O + [H][H] = CC(=O)NCC=CCC(N)=O: hydrogenation of the C#C bond to C=C, -172.1
CC(=O)NCC#CCC(N)=O + ClCl = NC(=O)CC#CCNC(=O)CCl + Cl: chlorination of a saturated carbon, -110.6
CC(=O)NCC#CCC(N)=O + O = CC(=O)NCC#CCC(=O)O + N: hydrolysis of the C(=O)-N bond, 23.4
CC(=O)NCC#CCC(N)=O + ClCl = CC(=O)NC(Cl)C#CCC(N)=O + Cl: chlorination of a saturated carbon, -108.7
CC(=O)NCC#CCC=O + O = CC(=O)NCC#CCC(O)O: hydration of the carbonyl group, -38.7
CC(=O)NCC#CCC=O + CN = CN=CCC#CCNC(C)=O + O: imine formation with methylamine, -21.6
CC(=O)NCC#CCC=O + C = CC#CCNC(C)=O + CC=O: exchange of groups with methane, 0.7
CC(=O)NCC#CCC=O + [H][H] = CC(=O)NCC#CCCO: hydrogenation of the C=O bond, -86.7